**Conformers (computed, isolated molecules, atoms numbered as in the SMILES, hydrogens last, machine-learned potential, ±0.4 kJ/mol)**

O=C(CS)C[C@H]1CO1:

{"conformer": "1", "shape": "O1-C2-C3-S4 -103°; C2-C3-S4-H11 62°; O1-C2-C5-C6 -95°; C2-C5-C6-C7 -141°", "relative_energy_kj_per_mol": 0.00}
{"conformer": "2", "shape": "O1-C2-C3-S4 -118°; C2-C3-S4-H11 -82°; O1-C2-C5-C6 -126°; C2-C5-C6-C7 -147°", "relative_energy_kj_per_mol": 2.15}
{"conformer": "3", "shape": "O1-C2-C3-S4 -97°; C2-C3-S4-H11 63°; O1-C2-C5-C6 14°; C2-C5-C6-C7 95°", "relative_energy_kj_per_mol": 2.72}
{"conformer": "4", "shape": "O1-C2-C3-S4 10°; C2-C3-S4-H11 -17°; O1-C2-C5-C6 -93°; C2-C5-C6-C7 -144°", "relative_energy_kj_per_mol": 3.43}

O=C(CS)CCl:

{"conformer": "1", "shape": "O1-C2-C3-S4 -101°; C2-C3-S4-H9 62°; O1-C2-C5-Cl6 -122°", "relative_energy_kj_per_mol": 0.00}
{"conformer": "2", "shape": "O1-C2-C3-S4 -118°; C2-C3-S4-H9 -81°; O1-C2-C5-Cl6 -144°", "relative_energy_kj_per_mol": 0.78}
{"conformer": "3", "shape": "O1-C2-C3-S4 -16°; C2-C3-S4-H9 24°; O1-C2-C5-Cl6 123°", "relative_energy_kj_per_mol": 5.90}

O=C(CS)CS:

{"conformer": "1", "shape": "O1-C2-C3-S4 -101°; C2-C3-S4-H9 61°; O1-C2-C5-S6 -101°; C2-C5-S6-H12 61°", "relative_energy_kj_per_mol": 0.00}
{"conformer": "2", "shape": "O1-C2-C3-S4 -99°; C2-C3-S4-H9 60°; O1-C2-C5-S6 19°; C2-C5-S6-H12 -27°", "relative_energy_kj_per_mol": 4.37}
{"conformer": "3", "shape": "O1-C2-C3-S4 -122°; C2-C3-S4-H9 62°; O1-C2-C5-S6 -138°; C2-C5-S6-H12 -82°", "relative_energy_kj_per_mol": 4.92}
{"conformer": "4", "shape": "O1-C2-C3-S4 -2°; C2-C3-S4-H9 5°; O1-C2-C5-S6 3°; C2-C5-S6-H12 -5°", "relative_energy_kj_per_mol": 9.43}
{"conformer": "5", "shape": "O1-C2-C3-S4 -123°; C2-C3-S4-H9 -80°; O1-C2-C5-S6 -24°; C2-C5-S6-H12 30°", "relative_energy_kj_per_mol": 11.47}

O=C(CS)Cc1ccc(Cl)cc1:

{"conformer": "1", "shape": "O1-C2-C3-S4 -103°; C2-C3-S4-H15 62°; O1-C2-C5-C6 -107°; C2-C5-C6-C7 -113°", "relative_energy_kj_per_mol": 0.00}
{"conformer": "2", "shape": "O1-C2-C3-S4 -98°; C2-C3-S4-H15 60°; O1-C2-C5-C6 -104°; C2-C5-C6-C7 -115°", "relative_energy_kj_per_mol": 0.12}
{"conformer": "3", "shape": "O1-C2-C3-S4 18°; C2-C3-S4-H15 -26°; O1-C2-C5-C6 -105°; C2-C5-C6-C7 -121°", "relative_energy_kj_per_mol": 3.45}
{"conformer": "4", "shape": "O1-C2-C3-S4 -100°; C2-C3-S4-H15 60°; O1-C2-C5-C6 21°; C2-C5-C6-C7 -83°", "relative_energy_kj_per_mol": 3.73}
{"conformer": "5", "shape": "O1-C2-C3-S4 125°; C2-C3-S4-H15 85°; O1-C2-C5-C6 128°; C2-C5-C6-C7 121°", "relative_energy_kj_per_mol": 4.59}